Geometry, calculated (gas phase, Å, at the energy minimum)

**CC(=O)CC(=O)/N=C/C(N)=O, C6H8N2O3**

Rotational constants (GHz): 1.819, 0.598, 0.529

19
CC(=O)CC(=O)/N=C/C(N)=O
H 0.62 -0.55 -1.81
N -1.14 -0.70 0.11
H -1.33 0.75 1.60
C -1.17 0.26 -0.93
C 0.15 0.42 -1.64
O 0.75 1.77 0.23
H 2.37 1.96 -2.41
H -1.15 -2.81 1.10
H -0.03 0.90 -2.61
H -1.28 -3.29 2.77
O -2.18 0.82 -1.25
C -1.26 -0.30 1.31
C 1.10 1.29 -0.83
N -1.17 -2.58 2.07
C 2.46 1.51 -1.42
H 3.04 2.16 -0.77
H 2.97 0.56 -1.54
O -1.45 -0.90 3.59
C -1.30 -1.29 2.44

**CC(=O)CC(=O)/N=C\C(N)=O, C6H8N2O3**

Rotational constants (GHz): 2.072, 0.710, 0.628

19
CC(=O)CC(=O)/N=C\C(N)=O
H 0.81 -1.72 1.42
C -0.97 1.73 1.18
H -0.90 -3.24 0.09
C -0.64 2.75 0.11
C 1.01 -1.10 0.55
N -0.30 0.70 1.53
H -0.74 -3.11 -1.68
H -1.84 1.99 1.76
C 0.94 0.36 0.96
H 2.03 -1.31 0.21
O -0.71 3.92 0.42
O 1.89 1.09 0.95
H -0.06 2.95 -1.82
O -0.41 -0.63 -1.31
C 0.06 -1.47 -0.57
N -0.32 2.28 -1.11
H -0.28 1.29 -1.31
C -0.24 -2.93 -0.73
H 0.67 -3.53 -0.65

**N[C@H](C(=O)NCCCl)c1ccco1, C8H11ClN2O2**

Rotational constants (GHz): 1.857, 0.311, 0.285

24
N[C@H](C(=O)NCCCl)c1ccco1
C 0.45 -0.40 -2.69
C 1.64 0.27 -3.35
N 0.09 0.21 -1.44
H 0.71 -1.44 -2.51
C 0.33 0.74 0.91
O -1.18 0.42 2.78
C -1.81 -0.57 3.47
H 1.89 -0.22 -4.29
H -0.59 0.96 -1.38
Cl 1.27 1.98 -3.74
H 0.12 2.69 0.33
C -0.66 -1.52 1.81
C -1.53 -1.78 2.92
H 2.49 0.27 -2.69
H -0.20 -2.24 1.15
H 1.24 1.01 1.45
H -2.42 -0.26 4.29
C 0.79 -0.04 -0.32
O 1.71 -0.85 -0.25
C -0.48 -0.18 1.78
N -0.48 1.90 0.54
H -0.42 -0.37 -3.35
H -1.90 -2.73 3.26
H -1.07 2.17 1.31